**Bond lengths and angles, computed (gas phase, atoms numbered as in the SMILES, hydrogens last)**

C[C@H](CCO)N=[N+]=[N-]

bond: length (Å)
- C1-C2: 1.518
- C2-C3: 1.519
- C3-C4: 1.522
- C4-O5: 1.414
- C2-N6: 1.491
- N6=N7: 1.233
- N7=N8: 1.134

angle: value (degrees)
- C1-C2-C3: 112.3
- C1-C2-N6: 110.8
- C3-C2-N6: 107.5
- C2-C3-C4: 114.2
- C3-C4-O5: 113.2
- C2-N6-N7: 113.9
- N6-N7-N8: 174.8

C[C@H](N=[N+]=[N-])B(O)O

bond: length (Å)
- C1-C2: 1.525
- C2-N3: 1.490
- N3=N4: 1.232
- N4=N5: 1.135
- C2-B6: 1.586
- B6-O7: 1.358
- B6-O8: 1.356

angle: value (degrees)
- C1-C2-N3: 111.8
- C1-C2-B6: 112.5
- N3-C2-B6: 106.4
- C2-N3-N4: 114.4
- N3-N4-N5: 174.8
- C2-B6-O7: 117.7
- C2-B6-O8: 122.0
- O7-B6-O8: 120.3